Computed electron affinities of radicals (gas phase, 298.15 K, machine-learned potential, ±0.019 eV)

{"radical": "C[C](C=O)C(=O)O", "anion": "C[C-](C=O)C(=O)O", "electron_affinity_ev": 3.085}
{"radical": "CC(C=O)C([O])=O", "anion": "CC(C=O)C(=O)[O-]", "electron_affinity_ev": 3.909}